Enthalpies of homolysis of O=C(O)COc1ccccc1 (computed, gas phase, 298.15 K, ±0.5 kcal/mol):

| bond | radicals formed | enthalpy of homolysis (kcal/mol) |
| --- | --- | --- |
| C-O | O=[C]COc1ccccc1 + [OH] | 108.3 |
| C-C | O=[C]O + [CH2]Oc1ccccc1 | 86.8 |
| C-O | [CH2]C(=O)O + [O]c1ccccc1 | 59.1 |
| C-O | [O]CC(=O)O + [c]1ccccc1 | 101.3 |
| O-H | [O]C(=O)COc1ccccc1 + [H] | 110.5 |
| C-H | O=C(O)[CH]Oc1ccccc1 + [H] | 88.3 |
| C-H | O=C(O)COc1[c]cccc1 + [H] | 112.1 |
| C-H | O=C(O)COc1c[c]ccc1 + [H] | 112.5 |
| C-H | O=C(O)COc1cc[c]cc1 + [H] | 113.8 |